# Isomers of C14H18N2O3 (calculated, isolated molecules, 298.15 K, ±3 kJ/mol)

isomer	ΔH relative to the lowest isomer listed (kJ/mol)
O=C(Cc1ccccc1)[C@H]1C[C@H]2OCN[C@H]2NCO1	259.7
O=C(Nc1ccccc1)N[C@H]1CCCC[C@H]1C(=O)O	0.0